A relaxed molecule: computed positions (Å); atoms in the order of the SMILES, hydrogens last

atom,x (Å),y (Å),z (Å)
C1,-0.161,2.506,0.025
C2,0.034,1.296,-0.498
C3,-0.687,0.069,-0.046
C4,-1.512,-0.551,-1.165
C5,-2.771,0.245,-1.464
C6,-3.410,-0.005,-2.802
O7,-3.238,1.019,-0.659
S8,0.488,-1.207,0.516
C9,1.175,-0.374,1.896
C10,2.364,-0.659,2.437
C11,3.338,-1.658,1.904
O12,4.652,-1.119,1.830
H13,0.383,3.367,-0.334
H14,-0.884,2.661,0.815
H15,0.756,1.153,-1.295
H16,-1.349,0.309,0.786
H17,-0.919,-0.659,-2.076
H18,-1.838,-1.558,-0.886
H19,-4.391,0.454,-2.840
H20,-2.777,0.421,-3.582
H21,-3.484,-1.075,-2.997
H22,0.535,0.378,2.339
H23,2.666,-0.124,3.328
H24,3.008,-2.025,0.928
H25,3.414,-2.515,2.572
H26,4.613,-0.343,1.268

Bonds of each atom but hydrogen, with their lengths:
C1: C2 1.333, H13 1.080, H14 1.082
C2: C1 1.333, C3 1.493, H15 1.085
C3: C2 1.493, C4 1.522, S8 1.823, H16 1.090
C4: C3 1.522, C5 1.519, H17 1.092, H18 1.095
C5: C4 1.519, C6 1.504, O7 1.210
C6: C5 1.504, H19 1.084, H20 1.091, H21 1.090
O7: C5 1.210
S8: C3 1.823, C9 1.752
C9: S8 1.752, C10 1.337, H22 1.082
C10: C9 1.337, C11 1.494, H23 1.082
C11: C10 1.494, O12 1.422, H24 1.094, H25 1.089
O12: C11 1.422, H26 0.959

Double bonds: C1=C2, C5=O7, C9=C10

C3 [C@@H]: H16, C4, S8 clockwise seen from C2
C9=C10 Z: S8 and C11 on the same side

SMILES: C=C[C@@H](CC(C)=O)S/C=C\CO